Computed reaction enthalpies from bond strengths (gas phase, 298.15 K, bond dissociation enthalpies in kcal/mol, ±0.5 kcal/mol):

O=CCC#Cc1ccco1 + Br (hydrogen bromide) -> Brc1ccco1 (2-bromofuran) + C#CCC=O: ΔH 14.9 kcal/mol
  broken: C-C in O=CCC#Cc1ccco1 147.3, Br-H in Br (hydrogen bromide) 87.2
  formed: C-Br in Brc1ccco1 (2-bromofuran) 85.9, C-H in C#CCC=O 133.7